**Vibrations, computed (gas phase, harmonic)**

O=[N+]([O-])/C=C(\O)Cc1ccc(Cl)cc1, C9H8ClNO3

Frequencies (harmonic, cm-1): 31, 38, 40, 118, 130, 166, 233, 253, 313, 341, 363, 415, 431, 462, 515, 560, 578, 643, 690, 738, 742, 786, 797, 831, 844, 867, 872, 940, 957, 966, 983, 1024, 1037, 1122, 1122, 1193, 1198, 1205, 1233, 1312, 1316, 1326, 1340, 1391, 1439, 1470, 1471, 1534, 1584, 1622, 1650, 1680, 3048, 3092, 3180, 3181, 3214, 3215, 3290, 3376
Zero-point energy: 421.7 kJ/mol
Entropy at 298.15 K (vibrations below 60 cm^-1 counted as 60): 466.0 J/(mol K)
Rotational constants (GHz): 1.277, 0.267, 0.239

O=[N+]([O-])/C=C(\O)Cc1ccccc1, C9H9NO3

Frequencies (harmonic, cm-1): 32, 41, 61, 118, 169, 200, 272, 331, 364, 410, 437, 475, 561, 579, 619, 629, 712, 742, 760, 794, 797, 849, 861, 873, 933, 937, 958, 990, 1009, 1020, 1024, 1051, 1102, 1174, 1193, 1200, 1207, 1233, 1315, 1326, 1334, 1364, 1392, 1469, 1470, 1490, 1536, 1583, 1635, 1656, 1680, 3047, 3090, 3174, 3174, 3190, 3200, 3211, 3290, 3372
Zero-point energy: 446.9 kJ/mol
Entropy at 298.15 K (vibrations below 60 cm^-1 counted as 60): 440.2 J/(mol K)
Rotational constants (GHz): 1.522, 0.445, 0.392

O=[N+]([O-])/C=C(/O)Cc1ccco1, C7H7NO4

Frequencies (harmonic, cm-1): 27, 35, 70, 117, 188, 203, 289, 330, 349, 421, 506, 533, 597, 607, 644, 746, 749, 773, 803, 832, 835, 867, 887, 899, 924, 957, 1031, 1039, 1095, 1164, 1182, 1236, 1251, 1288, 1323, 1331, 1393, 1415, 1420, 1470, 1554, 1568, 1654, 1721, 3041, 3183, 3263, 3265, 3273, 3297, 3736
Zero-point energy: 367.1 kJ/mol
Entropy at 298.15 K (vibrations below 60 cm^-1 counted as 60): 429.3 J/(mol K)
Rotational constants (GHz): 2.375, 0.480, 0.429

O=[N+]([O-])C/C(O)=C\Br, C3H4BrNO3

Frequencies (harmonic, cm-1): 38, 58, 178, 204, 245, 352, 416, 470, 513, 562, 610, 751, 802, 808, 923, 937, 1009, 1187, 1239, 1296, 1333, 1380, 1412, 1472, 1617, 1719, 3087, 3200, 3237, 3698
Zero-point energy: 207.9 kJ/mol
Entropy at 298.15 K (vibrations below 60 cm^-1 counted as 60): 386.2 J/(mol K)
Rotational constants (GHz): 2.634, 0.704, 0.575

O=[N+]([O-])C/C(O)=C/C1CCC1, C7H11NO3

Frequencies (harmonic, cm-1): 34, 48, 63, 95, 132, 192, 246, 300, 396, 419, 432, 528, 546, 595, 625, 671, 786, 793, 804, 845, 914, 921, 931, 939, 952, 987, 1014, 1039, 1108, 1166, 1204, 1214, 1222, 1256, 1257, 1264, 1271, 1289, 1324, 1336, 1375, 1410, 1430, 1470, 1483, 1492, 1518, 1614, 1752, 3054, 3057, 3071, 3084, 3092, 3118, 3120, 3136, 3167, 3193, 3724
Zero-point energy: 475.6 kJ/mol
Entropy at 298.15 K (vibrations below 60 cm^-1 counted as 60): 436.0 J/(mol K)
Rotational constants (GHz): 2.960, 0.455, 0.437

O=[N+]([O-])C/C(O)=C/S, C3H5NO3S

Frequencies (harmonic, cm-1): 50, 67, 154, 225, 260, 288, 340, 424, 523, 543, 579, 643, 746, 787, 822, 919, 936, 994, 1014, 1188, 1226, 1329, 1352, 1372, 1412, 1468, 1616, 1723, 2713, 3078, 3188, 3222, 3719
Zero-point energy: 232.8 kJ/mol
Entropy at 298.15 K (vibrations below 60 cm^-1 counted as 60): 383.3 J/(mol K)
Rotational constants (GHz): 4.396, 0.815, 0.742